## Isomers, calculated (isolated molecules, 298.15 K)

### C12H11FN2O2 (±3 kJ/mol)

isomer	ΔH relative to the lowest isomer listed (kJ/mol)
O[C@@H](F)Cc1ncc(/C=C/c2ccncc2)o1	0.0
Cc1ccc(Oc2c(F)cccc2CO)nn1	91.6

### C10H17N7O3 (±1.3 kJ/mol)

isomer	ΔH relative to the lowest isomer listed (kJ/mol)
CC(=O)[C@@]1(C(=O)Nc2nnnn2CN)NCC[C@H]1CO	0.0
CC(=O)[C@@]1(C(=O)Nc2nnnn2CN)NCC[C@@H]1CO	4.7

### C13H21NOSi (±3 kJ/mol)

isomer	ΔH relative to the lowest isomer listed (kJ/mol)
C[Si](C)(C)CNC(=O)CCc1ccccc1	0.0
Cc1ccc(CN(C=O)C[Si](C)(C)C)cc1	33.0
C[Si](C)(C)[C@@H](CC=O)Cc1ccc(N)cc1	63.0
C/N=C(\Cc1ccc(OC)cc1)[Si](C)(C)C	162.1

### C6H11NO5S (±2 kJ/mol)

isomer	ΔH relative to the lowest isomer listed (kJ/mol)
COC(=O)CNC(=O)CS(C)(=O)=O	0.0
COC(=O)CC(=O)NCS(C)(=O)=O	6.3
CC(=O)NCOC(=O)OC[S@@](C)=O	51.9
COC(=O)CS(=O)(=O)NCC(C)=O	54.3

### C6H11NO2S (±0.8 kJ/mol)

isomer	ΔH relative to the lowest isomer listed (kJ/mol)
C=C(C)C/N=C/S(C)(=O)=O	0.0
C=C(C)C/N=C\S(C)(=O)=O	16.4

### C18H24N2O2 (±1.3 kJ/mol)

isomer	ΔH relative to the lowest isomer listed (kJ/mol)
NC(=O)[C@@H]1CO[C@@H]2C[C@@H]3C[C@H](CNc4ccccc4)C[C@@H]3[C@@H]21	0.0
NC(=O)[C@@H]1CO[C@@H]2C[C@H]3C[C@H](CNc4ccccc4)C[C@@H]3[C@@H]21	13.4
NC(=O)[C@@H]1CO[C@@H]2C[C@@H]3C[C@H](CNc4ccccc4)C[C@@H]3[C@H]21	35.3
NC(=O)[C@@H]1CO[C@@H]2C[C@H]3C[C@@H](CNc4ccccc4)C[C@@H]3[C@H]21	75.0

### C9H10O3S (±1 kJ/mol)

isomer	ΔH relative to the lowest isomer listed (kJ/mol)
O=C(/C=C(\O)c1cccs1)CCO	0.0
O=C(/C=C(/O)c1cccs1)CCO	56.8

### C9H21NOSi (±0.9 kJ/mol)

isomer	ΔH relative to the lowest isomer listed (kJ/mol)
C[C@@H]1C[C@H](N)C[C@H]([Si](C)(C)C)O1	0.0
C[C@@H]1C[C@@H](N)C[C@H]([Si](C)(C)C)O1	4.2
C[C@@H]1C[C@@H](N)C[C@@H]([Si](C)(C)C)O1	12.1
C[C@@H]1C[C@H](N)C[C@@H]([Si](C)(C)C)O1	16.1